Enthalpies of isomers, calculated (gas phase, 298.15 K):

C10H13N (±0.2 kcal/mol):

| isomer | enthalpy above the lowest of these (kcal/mol) |
| --- | --- |
| C/C=C/c1cccc(CN)c1 | 0.0 |
| C/C=C\c1cccc(CN)c1 | 1.9 |

C7H10ClNO6 (±0.2 kcal/mol):

| isomer | enthalpy above the lowest of these (kcal/mol) |
| --- | --- |
| O=C(O)COC(=O)[C@@]1(O)CN[C@H](Cl)OC1 | 0.0 |
| O=C(O)COC(=O)[C@@]1(O)CN[C@@H](Cl)OC1 | 2.2 |

C15H17NO (±0.7 kcal/mol):

| isomer | enthalpy above the lowest of these (kcal/mol) |
| --- | --- |
| c1ccc2c(C[C@@H]3CCCOC3)nccc2c1 | 0.0 |
| NCc1c(CO)cccc1Cc1ccccc1 | 1.3 |
| CC(C)(C)c1cccnc1Oc1ccccc1 | 2.4 |
| OC[C@@H](Cc1ccccc1)Cc1ccncc1 | 3.5 |
| OCCNc1cccc(Cc2ccccc2)c1 | 3.9 |
| Cc1ccc(COCc2ccc(N)cc2)cc1 | 5.3 |
| NCc1cccc(OCCc2ccccc2)c1 | 8.9 |
| COc1ccc(-c2ccc(C3CCC3)[nH]2)cc1 | 27.5 |

C12H14ClF (±0.2 kcal/mol):

| isomer | enthalpy above the lowest of these (kcal/mol) |
| --- | --- |
| FC[C@@H]1CC[C@H](c2ccc(Cl)cc2)C1 | 0.0 |
| FC[C@@H]1CC[C@@H](c2ccc(Cl)cc2)C1 | 0.6 |

C14H10N6O2S (±0.3 kcal/mol):

| isomer | enthalpy above the lowest of these (kcal/mol) |
| --- | --- |
| O=S(=O)(c1cncc(/N=C/c2cncnc2)c1)c1ccncn1 | 0.0 |
| O=S(=O)(c1cncc(/N=C\c2cncnc2)c1)c1ccncn1 | 3.1 |

C14H23BrF3NO (±0.3 kcal/mol):

| isomer | enthalpy above the lowest of these (kcal/mol) |
| --- | --- |
| CC(C)[C@@H]1[C@@](C)(C(F)(F)F)CCC(C)(C)[C@@]1(Br)C(N)=O | 0.0 |
| CC(C)[C@@H]1[C@@](C)(C(F)(F)F)CCC(C)(C)[C@]1(Br)C(N)=O | 1.3 |
| CC(C)[C@@H]1[C@](C)(C(F)(F)F)CCC(C)(C)[C@]1(Br)C(N)=O | 7.2 |
| CC(C)[C@H]1[C@@](C)(C(F)(F)F)CCC(C)(C)[C@]1(Br)C(N)=O | 8.8 |

C10H10N4O (±0.2 kcal/mol):

| isomer | enthalpy above the lowest of these (kcal/mol) |
| --- | --- |
| C#CC[C@@H]1OCC[C@H]1C#Cc1nn[nH]n1 | 0.0 |
| C#CC[C@@H]1OCC[C@@H]1C#Cc1nn[nH]n1 | 0.3 |

C9H11NO2 (±0.2 kcal/mol):

| isomer | enthalpy above the lowest of these (kcal/mol) |
| --- | --- |
| C=C[C@@H](CC(C)=O)O/C=C\C#N | 0.0 |
| C=C[C@@H](CC(C)=O)O/C=C/C#N | 0.2 |